Computed enthalpies of isomers of C7H14Si (gas phase, 298.15 K, ±0.18 kcal/mol)

{"isomer": "C=C([SiH3])/C=C/C(C)C", "relative_enthalpy_kcal_per_mol": 0.0}
{"isomer": "C=C([SiH3])/C=C\\C(C)C", "relative_enthalpy_kcal_per_mol": 4.0}